# Computed bonds broken and formed (isolated molecules, 298.15 K, bond dissociation enthalpies in kcal/mol, ±0.6 kcal/mol)

CC(=O)COc1cccc([N+](=O)[O-])c1 + hydrogen fluoride, F -> O=[N+]([O-])c1cccc(F)c1 + CC(=O)CO; broken C-O in CC(=O)COc1cccc([N+](=O)[O-])c1 101.1, F-H in hydrogen fluoride, F 136.3; formed C-F in O=[N+]([O-])c1cccc(F)c1 126.0, O-H in CC(=O)CO 107.8; ΔH 237.4 - 233.8 = 3.6 kcal/mol

CC(=O)NCOc1cccc(C(C)=O)c1 + ammonia, N -> CC(=O)NCOc1cccc(N)c1 + acetaldehyde, CC=O; broken C-C in CC(=O)NCOc1cccc(C(C)=O)c1 98.8, N-H in ammonia, N 107.2; formed C-N in CC(=O)NCOc1cccc(N)c1 104.6, C-H in acetaldehyde, CC=O 89.1; ΔH 206.0 - 193.7 = 12.3 kcal/mol

CC(=O)NCOc1cccc(C(C)C)c1 + water, O -> methanol, CO + CC(C)c1cccc(OCNC=O)c1; broken C-C in CC(=O)NCOc1cccc(C(C)C)c1 89.6, O-H in water, O 118.6; formed C-O in methanol, CO 91.8, C-H in CC(C)c1cccc(OCNC=O)c1 92.2; ΔH 208.2 - 184.0 = 24.2 kcal/mol